Bond dissociation enthalpy by substituent, computed (gas phase, 298.15 K, ±2 kJ/mol)

substituent	molecule	product	bond dissociation enthalpy (kJ/mol)
methoxymethyl	COCCC(=N)N	COCCC(=[N])N + [H]	400
phenyl	N=C(N)Cc1ccccc1	[N]=C(N)Cc1ccccc1 + [H]	400
oxiranyl	N=C(N)CC1CO1	[N]=C(N)CC1CO1 + [H]	401
formyl	N=C(N)CC=O	[N]=C(N)CC=O + [H]	401
2-thienyl	N=C(N)Cc1cccs1	[N]=C(N)Cc1cccs1 + [H]	401
4-cyanophenyl	N#Cc1ccc(CC(=N)N)cc1	[N]=C(N)Cc1ccc(C#N)cc1 + [H]	402
methylsulfinyl	CS(=O)CC(=N)N	CS(=O)CC(=[N])N + [H]	403
cyano	N#CCC(=N)N	[N]=C(N)CC#N + [H]	405

substituent	molecule	product	bond dissociation enthalpy (kJ/mol)
dimethylamino	CN(C)c1cccc(-c2ccccc2)n1	CN(C)c1[c]ccc(-c2ccccc2)n1 + [H]	467
tert-butyl	CC(C)(C)c1cccc(-c2ccccc2)n1	CC(C)(C)c1[c]ccc(-c2ccccc2)n1 + [H]	469
phenyl	c1ccc(-c2cccc(-c3ccccc3)n2)cc1	[c]1ccc(-c2ccccc2)nc1-c1ccccc1 + [H]	469
cyclopropyl	c1ccc(-c2cccc(C3CC3)n2)cc1	[c]1ccc(-c2ccccc2)nc1C1CC1 + [H]	474
ethynyl	C#Cc1cccc(-c2ccccc2)n1	C#Cc1[c]ccc(-c2ccccc2)n1 + [H]	478
acetamido	CC(=O)Nc1cccc(-c2ccccc2)n1	CC(=O)Nc1[c]ccc(-c2ccccc2)n1 + [H]	480
methoxy	COc1cccc(-c2ccccc2)n1	COc1[c]ccc(-c2ccccc2)n1 + [H]	481
formyl	O=Cc1cccc(-c2ccccc2)n1	O=Cc1[c]ccc(-c2ccccc2)n1 + [H]	484

substituent	molecule	product	bond dissociation enthalpy (kJ/mol)
aminomethyl	NCc1cccc(S(=O)(=O)NCC=O)c1	NCc1[c]ccc(S(=O)(=O)NCC=O)c1 + [H]	472
H	O=CCNS(=O)(=O)c1ccccc1	O=CCNS(=O)(=O)c1cc[c]cc1 + [H]	473
acetamido	CC(=O)Nc1cccc(S(=O)(=O)NCC=O)c1	CC(=O)Nc1[c]ccc(S(=O)(=O)NCC=O)c1 + [H]	475
amino	Nc1cccc(S(=O)(=O)NCC=O)c1	Nc1[c]ccc(S(=O)(=O)NCC=O)c1 + [H]	475
mercapto	O=CCNS(=O)(=O)c1cccc(S)c1	O=CCNS(=O)(=O)c1cc[c]c(S)c1 + [H]	476
bromo	O=CCNS(=O)(=O)c1cccc(Br)c1	O=CCNS(=O)(=O)c1cc[c]c(Br)c1 + [H]	479
trifluoromethyl	O=CCNS(=O)(=O)c1cccc(C(F)(F)F)c1	O=CCNS(=O)(=O)c1cc[c]c(C(F)(F)F)c1 + [H]	480
methylsulfonyl	CS(=O)(=O)c1cccc(S(=O)(=O)NCC=O)c1	CS(=O)(=O)c1[c]ccc(S(=O)(=O)NCC=O)c1 + [H]	482